Computed effects of one substituent (gas phase, 298.15 K, machine-learned potential, ±0.02 eV)

Bond dissociation enthalpy:

substituent: molecule; product; bond dissociation enthalpy (eV)
trifluoromethyl: COC(=O)CCC(C)C(F)(F)F; COC(=O)CC[C](C)C(F)(F)F + [H]; 4.265
acetoxy: COC(=O)CCC(C)OC(C)=O; COC(=O)CC[C](C)OC(C)=O + [H]; 4.325
phenyl: COC(=O)CCC(C)c1ccccc1; COC(=O)CC[C](C)c1ccccc1 + [H]; 3.793
ethynyl: C#CC(C)CCC(=O)OC; C#C[C](C)CCC(=O)OC + [H]; 3.797
chloro: COC(=O)CCC(C)Cl; COC(=O)CC[C](C)Cl + [H]; 4.227

substituent: molecule; product; bond dissociation enthalpy (eV)
acetamido: CC(=O)NCOC(=O)c1cccc(C(N)=O)c1; CC(=O)NCOC(=O)c1c[c]cc(C(N)=O)c1 + [H]; 4.911
methylthio: CSCOC(=O)c1cccc(C(N)=O)c1; CSCOC(=O)c1c[c]cc(C(N)=O)c1 + [H]; 4.910
trifluoromethyl: NC(=O)c1cccc(C(=O)OCC(F)(F)F)c1; NC(=O)c1c[c]cc(C(=O)OCC(F)(F)F)c1 + [H]; 4.917
acetyl: CC(=O)COC(=O)c1cccc(C(N)=O)c1; CC(=O)COC(=O)c1c[c]cc(C(N)=O)c1 + [H]; 4.908
bromo: NC(=O)c1cccc(C(=O)OCBr)c1; NC(=O)c1c[c]cc(C(=O)OCBr)c1 + [H]; 4.915

Deprotonation enthalpy:

substituent: molecule; product; deprotonation enthalpy (eV)
methoxycarbonyl: COC(=O)CC(=O)c1ccccc1; COC(=O)[CH-]C(=O)c1ccccc1; 14.846
fluoro: O=C(CF)c1ccccc1; O=C([CH-]F)c1ccccc1; 15.496
methylsulfonyl: CS(=O)(=O)CC(=O)c1ccccc1; CS(=O)(=O)[CH-]C(=O)c1ccccc1; 14.568
4-aminophenyl: Nc1ccc(CC(=O)c2ccccc2)cc1; Nc1ccc([CH-]C(=O)c2ccccc2)cc1; 15.111
phenoxy: O=C(COc1ccccc1)c1ccccc1; O=C([CH-]Oc1ccccc1)c1ccccc1; 15.274